Calculated positions (Å), relaxed molecules. Atoms in the order of the SMILES, hydrogens last

NC[C@H]1C(=O)N[C@@H]1c1ccc(C(F)(F)F)cc1

N1: at (-3.531, -1.534, -1.052)
C2: at (-2.392, -1.161, -1.887)
C3: at (-1.684, 0.037, -1.290)
C4: at (-2.622, 1.166, -0.835)
O5: at (-3.527, 1.778, -1.339)
N6: at (-2.089, 1.158, 0.427)
C7: at (-1.266, -0.040, 0.210)
C8: at (0.192, 0.098, 0.527)
C9: at (0.849, 1.321, 0.383)
C10: at (2.208, 1.422, 0.633)
C11: at (2.925, 0.297, 1.030)
C12: at (4.402, 0.420, 1.256)
F13: at (5.074, 0.478, 0.096)
F14: at (4.709, 1.535, 1.930)
F15: at (4.898, -0.612, 1.943)
C16: at (2.285, -0.925, 1.182)
C17: at (0.920, -1.018, 0.933)
H18: at (-4.276, -0.858, -1.169)
H19: at (-3.903, -2.428, -1.336)
H20: at (-1.702, -2.004, -1.925)
H21: at (-2.667, -0.918, -2.918)
H22: at (-0.879, 0.391, -1.933)
H23: at (-2.488, 1.514, 1.280)
H24: at (-1.692, -0.927, 0.679)
H25: at (0.285, 2.195, 0.085)
H26: at (2.713, 2.373, 0.530)
H27: at (2.842, -1.793, 1.502)
H28: at (0.415, -1.967, 1.059)

Bonds of each atom but hydrogen, with their lengths:
N1: C2 1.461, H18 1.013, H19 1.009
C2: N1 1.461, C3 1.514, H20 1.090, H21 1.094
C3: C2 1.514, C4 1.537, C7 1.559, H22 1.089
C4: C3 1.537, O5 1.203, N6 1.370
O5: C4 1.203
N6: C4 1.370, C7 1.470, H23 1.007
C7: C3 1.559, N6 1.470, C8 1.498, H24 1.090
C8: C7 1.498, C9 1.396, C17 1.393
C9: C8 1.396, C10 1.385, H25 1.082
C10: C9 1.385, C11 1.392, H26 1.082
C11: C10 1.392, C12 1.499, C16 1.388
C12: C11 1.499, F13 1.342, F14 1.339, F15 1.335
F13: C12 1.342
F14: C12 1.339
F15: C12 1.335
C16: C11 1.388, C17 1.391, H27 1.080
C17: C8 1.393, C16 1.391, H28 1.082

Double bond: C4=O5
Aromatic bonds: C8:C9, C8:C17, C9:C10, C10:C11, C11:C16, C16:C17

OB(O)[C@H]1N[C@@H]1c1ccc(F)cc1

O1: at (3.196, 1.526, -1.913)
B2: at (2.627, 0.327, -1.594)
O3: at (3.442, -0.752, -1.423)
C4: at (1.101, 0.107, -1.394)
N5: at (0.544, -1.261, -1.509)
C6: at (0.662, -0.678, -0.185)
C7: at (-0.593, -0.325, 0.523)
C8: at (-0.555, 0.002, 1.878)
C9: at (-1.712, 0.370, 2.557)
C10: at (-2.903, 0.402, 1.856)
F11: at (-4.027, 0.755, 2.502)
C12: at (-2.978, 0.077, 0.513)
C13: at (-1.814, -0.288, -0.150)
H14: at (2.561, 2.233, -2.019)
H15: at (4.367, -0.534, -1.541)
H16: at (0.395, 0.865, -1.717)
H17: at (1.313, -1.906, -1.657)
H18: at (1.461, -1.048, 0.447)
H19: at (0.387, -0.032, 2.409)
H20: at (-1.699, 0.624, 3.607)
H21: at (-3.932, 0.105, 0.009)
H22: at (-1.842, -0.567, -1.195)

Bonds of each atom but hydrogen, with their lengths:
O1: B2 1.365, H14 0.956
B2: O1 1.365, O3 1.363, C4 1.555
O3: B2 1.363, H15 0.958
C4: B2 1.555, N5 1.482, C6 1.507, H16 1.085
N5: C4 1.482, C6 1.451, H17 1.015
C6: C4 1.507, N5 1.451, C7 1.484, H18 1.084
C7: C6 1.484, C8 1.394, C13 1.395
C8: C7 1.394, C9 1.391, H19 1.082
C9: C8 1.391, C10 1.382, H20 1.080
C10: C9 1.382, F11 1.344, C12 1.384
F11: C10 1.344
C12: C10 1.384, C13 1.388, H21 1.079
C13: C7 1.395, C12 1.388, H22 1.082

Aromatic bonds: C7:C8, C7:C13, C8:C9, C9:C10, C10:C12, C12:C13

CN(C)C[C@](O)(C#N)S(C)(=O)=O

C1: at (1.165, 2.002, 1.804)
N2: at (0.999, 1.266, 0.558)
C3: at (1.287, 2.118, -0.592)
C4: at (-0.322, 0.668, 0.471)
C5: at (-0.236, -0.588, -0.434)
O6: at (1.014, -1.184, -0.335)
C7: at (-0.568, -0.298, -1.841)
N8: at (-0.818, -0.089, -2.950)
S9: at (-1.484, -1.774, 0.204)
C10: at (-1.222, -3.190, -0.807)
O11: at (-2.771, -1.208, -0.071)
O12: at (-1.101, -2.082, 1.547)
H13: at (2.185, 2.376, 1.863)
H14: at (0.478, 2.855, 1.874)
H15: at (0.988, 1.338, 2.647)
H16: at (1.218, 1.545, -1.514)
H17: at (2.300, 2.504, -0.504)
H18: at (0.590, 2.963, -0.654)
H19: at (-1.091, 1.349, 0.097)
H20: at (-0.607, 0.327, 1.466)
H21: at (1.551, -0.507, 0.129)
H22: at (-0.196, -3.519, -0.675)
H23: at (-1.923, -3.939, -0.446)
H24: at (-1.436, -2.930, -1.840)

Bonds of each atom but hydrogen, with their lengths:
C1: N2 1.457, H13 1.088, H14 1.097, H15 1.088
N2: C1 1.457, C3 1.460, C4 1.453
C3: N2 1.460, H16 1.088, H17 1.088, H18 1.097
C4: N2 1.453, C5 1.550, H19 1.093, H20 1.090
C5: C4 1.550, O6 1.388, C7 1.474, S9 1.836
O6: C5 1.388, H21 0.981
C7: C5 1.474, N8 1.156
N8: C7 1.156
S9: C5 1.836, C10 1.759, O11 1.433, O12 1.430
C10: S9 1.759, H22 1.086, H23 1.088, H24 1.087
O11: S9 1.433
O12: S9 1.430

Double bonds: S9=O11, S9=O12
Triple bond: C7#N8